Conformers (computed, isolated molecules, atoms numbered as in the SMILES, hydrogens last, ±0.4 kJ/mol):

COC[C@H](O)/C=C/C(=O)C(N)=O

conformer: shape | relative energy (kJ/mol)
- 1: C1-O2-C3-C4 175°; O2-C3-C4-O5 -58°; C3-C4-O5-H19 47°; C3-C4-C6-C7 120°; C6-C7-C8-O9 0°; hydrogen bond O5-H···O2 2.25 Å | 0.00
- 2: C1-O2-C3-C4 -174°; O2-C3-C4-O5 59°; C3-C4-O5-H19 -48°; C3-C4-C6-C7 126°; C6-C7-C8-O9 -3°; hydrogen bond O5-H···O2 2.27 Å | 2.97
- 3: C1-O2-C3-C4 175°; O2-C3-C4-O5 -56°; C3-C4-O5-H19 45°; C3-C4-C6-C7 -99°; C6-C7-C8-O9 -1°; hydrogen bond O5-H···O2 2.20 Å | 3.19
- 4: C1-O2-C3-C4 -80°; O2-C3-C4-O5 -53°; C3-C4-O5-H19 36°; C3-C4-C6-C7 115°; C6-C7-C8-O9 -1°; hydrogen bond O5-H···O2 2.21 Å | 4.75

CC(=O)[C@H]1CO[C@H](C)C1

- 1: C1-C2-C4-C5 76° | 0.00
- 2: C1-C2-C4-C5 157° | 1.59
- 3: C1-C2-C4-C5 156° | 1.72
- 4: C1-C2-C4-C5 -62° | 7.82

C#Cc1c[nH]c2c1CC[C@H](C(N)=O)C[C@]2(C)C(N)=O

- 1: C9-C10-C11-N12 88°; C10-C11-N12-H28 -7°; C14-C15-C17-N18 -12°; C15-C17-N18-H35 -173°; hydrogen bond N5-H···O19 2.12 Å | 0.00
- 2: C9-C10-C11-N12 -16°; C10-C11-N12-H28 -178°; C14-C15-C17-N18 71°; C15-C17-N18-H35 -173°; hydrogen bond N5-H···O19 1.93 Å | 6.40
- 3: C9-C10-C11-N12 98°; C10-C11-N12-H28 -175°; C14-C15-C17-N18 -69°; C15-C17-N18-H35 178° | 7.61
- 4: C9-C10-C11-N12 105°; C10-C11-N12-H28 0°; C14-C15-C17-N18 -74°; C15-C17-N18-H35 14° | 9.42

CC(C)(CCN)c1ccccc1

- 1: C1-C2-C4-C5 -179°; C2-C4-C5-N6 178°; C4-C5-N6-H23 177°; C1-C2-C7-C8 -119° | 0.00
- 2: C1-C2-C4-C5 -64°; C2-C4-C5-N6 -178°; C4-C5-N6-H23 -58°; C1-C2-C7-C8 180° | 0.60
- 3: C1-C2-C4-C5 173°; C2-C4-C5-N6 66°; C4-C5-N6-H23 -60°; C1-C2-C7-C8 -117° | 3.09
- 4: C1-C2-C4-C5 176°; C2-C4-C5-N6 79°; C4-C5-N6-H23 66°; C1-C2-C7-C8 -58° | 5.21
- 5: C1-C2-C4-C5 -62°; C2-C4-C5-N6 175°; C4-C5-N6-H23 62°; C1-C2-C7-C8 -53° | 5.92

CCCC(=O)/N=C/CO

- 1: C1-C2-C3-C4 70°; C2-C3-C4-O5 13°; C3-C4-N6-C7 138°; N6-C7-C8-O9 -1°; C7-C8-O9-H20 1°; hydrogen bond O9-H···N6 2.06 Å | 0.00
- 2: C1-C2-C3-C4 179°; C2-C3-C4-O5 -4°; C3-C4-N6-C7 -140°; N6-C7-C8-O9 1°; C7-C8-O9-H20 -2°; hydrogen bond O9-H···N6 2.06 Å | 0.29
- 3: C1-C2-C3-C4 60°; C2-C3-C4-O5 -109°; C3-C4-N6-C7 141°; N6-C7-C8-O9 -1°; C7-C8-O9-H20 2°; hydrogen bond O9-H···N6 2.07 Å | 2.87
- 4: C1-C2-C3-C4 64°; C2-C3-C4-O5 64°; C3-C4-N6-C7 -133°; N6-C7-C8-O9 1°; C7-C8-O9-H20 -1°; hydrogen bond O9-H···N6 2.07 Å | 4.46

CCCC(=O)/N=C\CO

- 1: C1-C2-C3-C4 -69°; C2-C3-C4-O5 -20°; C3-C4-N6-C7 -127°; N6-C7-C8-O9 -83°; C7-C8-O9-H20 63°; hydrogen bond O9-H···O5 2.04 Å | 0.00
- 2: C1-C2-C3-C4 65°; C2-C3-C4-O5 -132°; C3-C4-N6-C7 -136°; N6-C7-C8-O9 -84°; C7-C8-O9-H20 65°; hydrogen bond O9-H···O5 2.04 Å | 3.05
- 3: C1-C2-C3-C4 60°; C2-C3-C4-O5 -105°; C3-C4-N6-C7 129°; N6-C7-C8-O9 83°; C7-C8-O9-H20 -64°; hydrogen bond O9-H···O5 2.03 Å | 3.08
- 4: C1-C2-C3-C4 -180°; C2-C3-C4-O5 84°; C3-C4-N6-C7 -130°; N6-C7-C8-O9 -83°; C7-C8-O9-H20 63°; hydrogen bond O9-H···O5 2.04 Å | 3.25